## Electron affinities of radicals (calculated, isolated molecules, 298.15 K, from a machine-learned potential, ±0.5 kcal/mol)

radical                 anion                    electron affinity (kcal/mol)
NC(=O)[CH]N=CCc1ccccc1  NC(=O)[CH-]N=CCc1ccccc1  41.0
[NH]CC=NCC(=O)O         [NH-]CC=NCC(=O)O         41.0
NCC=N[CH]C(=O)O         NCC=N[CH-]C(=O)O         48.6
[NH]C=NCN               [NH-]C=NCN               49.6
[NH]C(=O)CN=CCc1ccccc1  [NH-]C(=O)CN=CCc1ccccc1  74.2
NCC=NCC([O])=O          NCC=NCC(=O)[O-]          85.1